# Bond strengths (computed, gas phase, 298.15 K, some bonds left out, from a machine-learned potential, ±0.02 eV)

## CC(C#N)CCN(C)C

bond	radicals formed	bond dissociation enthalpy (eV)
C-C	methyl radical, [CH3] + CN(C)CC[CH]C#N	3.578
C-C	C[CH]CCN(C)C + [C]#N	5.237
C-C	C[CH]C#N + [CH2]CN(C)C	3.565
C-C	[CH2]C(C)C#N + [CH2]N(C)C	3.630
C-N	[CH2]CC(C)C#N + C[N]C	3.485
C-N	C[N]CCC(C)C#N + methyl radical, [CH3]	3.368
C-H	[CH2]C(C#N)CCN(C)C + hydrogen atom, [H]	4.459
C-H	C[C](C#N)CCN(C)C + hydrogen atom, [H]	3.921
C-H	CC(C#N)[CH]CN(C)C + hydrogen atom, [H]	4.346
C-H	CC(C#N)C[CH]N(C)C + hydrogen atom, [H]	4.007
C-H	[CH2]N(C)CCC(C)C#N + hydrogen atom, [H]	4.005

## CC(C)(C)C1CCCC([N+](=O)[O-])O1

bond	radicals formed	bond dissociation enthalpy (eV)
C-C	methyl radical, [CH3] + C[C](C)C1CCCC([N+](=O)[O-])O1	3.804
C-C	tert-butyl radical, C[C](C)C + O=[N+]([O-])C1CCC[CH]O1	3.745
C-H	[CH2]C(C)(C)C1CCCC([N+](=O)[O-])O1 + hydrogen atom, [H]	4.452
C-H	CC(C)(C)[C]1CCCC([N+](=O)[O-])O1 + hydrogen atom, [H]	4.175
C-H	CC(C)(C)C1[CH]CCC([N+](=O)[O-])O1 + hydrogen atom, [H]	4.346
C-H	CC(C)(C)C1C[CH]CC([N+](=O)[O-])O1 + hydrogen atom, [H]	4.320
C-N	CC(C)(C)C1CCC[CH]O1 + O=[N+][O-]	2.628